# Computed acidities of [O-][N+]#CCF (isolated molecules, 298.15 K, machine-learned potential, ±0.4 kcal/mol)

ion formed: atom; deprotonation enthalpy (kcal/mol)
[O-][N+]#C[CH-]F: C; 359.3